**Reaction energies (calculated, gas phase, 298.15 K, machine-learned potential, ±0.03 eV)**

reaction: heat of reaction (eV)
CC1CCC1P(C)C + hydrogen, [H][H] = CCCCCP(C)C: -1.371
CC1CCC1P(C)C + hydrogen, [H][H] = CCC(CC)P(C)C: -1.321
CC1(C(N)=O)OCCO1 + chlorine, ClCl = NC(=O)C1(CCl)OCCO1 + hydrogen chloride, Cl: -1.146
CC1(C(N)=O)OCCO1 + water, O = CC1(C(=O)O)OCCO1 + ammonia, N: 0.150
CC(=O)NCNC(=O)c1cccc(S)c1 + chlorine, ClCl = CC(=O)NC(Cl)NC(=O)c1cccc(S)c1 + hydrogen chloride, Cl: -1.191
CC(=O)NCNC(=O)c1cccc(S)c1 + chlorine, ClCl = CC(=O)NCNC(=O)c1ccc(Cl)c(S)c1 + hydrogen chloride, Cl: -1.255
CC(=O)Nc1c[nH]c2cc(C(=O)O)ccc12 + water, O = acetic acid, CC(=O)O + Nc1c[nH]c2cc(C(=O)O)ccc12: 0.231
CC(=O)Nc1c[nH]c2cc(C(=O)O)ccc12 + nitric acid, O[N+](=O)[O-] = CC(=O)Nc1c[nH]c2cc(C(=O)O)c([N+](=O)[O-])cc12 + water, O: -1.027